Computed tautomeric equilibria (gas phase, 298.15 K, ±2 kJ/mol)

{"tautomer_a": "CN(C)C1CC(C=O)CO1", "tautomer_b": "CN(C)C1CC(=CO)CO1", "delta_h_a_to_b_kj_per_mol": 38, "delta_g_a_to_b_kj_per_mol": 35}
{"tautomer_a": "NC(=O)c1cccc(C=CCO)c1", "tautomer_b": "N=C(O)c1cccc(C=CCO)c1", "delta_h_a_to_b_kj_per_mol": 48, "delta_g_a_to_b_kj_per_mol": 49}